Electron affinities of radicals (computed, gas phase, 298.15 K, ±3 kJ/mol)

radical: anion; electron affinity (kJ/mol)
- O=C(O)[C](NC(=O)c1ccccc1)C1CC1: O=C(N[C-](C(=O)O)C1CC1)c1ccccc1; 179
- O=C(O)[C](Cl)NC(=O)c1ccccc1: O=C(N[C-](Cl)C(=O)O)c1ccccc1; 228
- [O]CC(NC(=O)c1ccccc1)C1CC1: O=C(NC(C[O-])C1CC1)c1ccccc1; 263
- O=C(O)[C](NC(=O)c1ccccc1)C(F)(F)F: O=C(N[C-](C(=O)O)C(F)(F)F)c1ccccc1; 269
- O=C([N]C(C1CC1)C1CC1)c1ccccc1: O=C([N-]C(C1CC1)C1CC1)c1ccccc1; 291
- O=C(O)[C](NC(=O)c1ccccc1)C(=O)O: O=C(N[C-](C(=O)O)C(=O)O)c1ccccc1; 296
- O=C([N]C(CO)C1CC1)c1ccccc1: O=C([N-]C(CO)C1CC1)c1ccccc1; 319
- O=C([N]C(CO)c1ccccc1)c1ccccc1: O=C([N-]C(CO)c1ccccc1)c1ccccc1; 333
- O=C([N]C(C(=O)O)C1CC1)c1ccccc1: O=C([N-]C(C(=O)O)C1CC1)c1ccccc1; 370
- O=C([N]C(Cl)C(F)(F)F)c1ccccc1: O=C([N-]C(Cl)C(F)(F)F)c1ccccc1; 379
- [O]C(=O)C(NC(=O)c1ccccc1)C1CC1: O=C(NC(C(=O)[O-])C1CC1)c1ccccc1; 399
- O=C([N]C(Cl)C(=O)O)c1ccccc1: O=C([N-]C(Cl)C(=O)O)c1ccccc1; 403
- O=C([N]C(C(=O)O)C(F)(F)F)c1ccccc1: O=C([N-]C(C(=O)O)C(F)(F)F)c1ccccc1; 417
- O=C([N]C(C(=O)O)C(=O)O)c1ccccc1: O=C([N-]C(C(=O)O)C(=O)O)c1ccccc1; 425
- [O]C(=O)C(Cl)NC(=O)c1ccccc1: O=C(NC(Cl)C(=O)[O-])c1ccccc1; 425
- [O]C(=O)C(NC(=O)c1ccccc1)C(F)(F)F: O=C(NC(C(=O)[O-])C(F)(F)F)c1ccccc1; 434
- [O]C(=O)C(NC(=O)c1ccccc1)C(=O)O: O=C(NC(C(=O)[O-])C(=O)O)c1ccccc1; 461